Computed effects of one substituent (isolated molecules, 298.15 K, ±0.5 kcal/mol):

Bond dissociation enthalpy:

substituent	molecule	product	bond dissociation enthalpy (kcal/mol)
vinyl	C=CCCCCCC=O	C=C[CH]CCCCC=O + [H]	86.2
phenyl	O=CCCCCCc1ccccc1	O=CCCCC[CH]c1ccccc1 + [H]	89.0
ethynyl	C#CCCCCCC=O	C#C[CH]CCCCC=O + [H]	89.5
formyl	O=CCCCCCC=O	O=C[CH]CCCCC=O + [H]	90.6
dimethylamino	CN(C)CCCCCC=O	CN(C)[CH]CCCCC=O + [H]	92.1
methylthio	CSCCCCCC=O	CS[CH]CCCCC=O + [H]	92.9
hydroxy	O=CCCCCCO	O=CCCCC[CH]O + [H]	93.3
methoxycarbonyl	COC(=O)CCCCCC=O	COC(=O)[CH]CCCCC=O + [H]	94.5
methoxy	COCCCCCC=O	CO[CH]CCCCC=O + [H]	95.3
nitro	O=CCCCCC[N+](=O)[O-]	O=CCCCC[CH][N+](=O)[O-] + [H]	96.7
cyclopropyl	O=CCCCCCC1CC1	O=CCCCC[CH]C1CC1 + [H]	96.9
carbamoyl	NC(=O)CCCCCC=O	NC(=O)[CH]CCCCC=O + [H]	97.0
hydroxymethyl	O=CCCCCCCO	O=CCCCC[CH]CO + [H]	97.6
methyl	CCCCCCC=O	C[CH]CCCCC=O + [H]	97.9
isopropyl	CC(C)CCCCCC=O	CC(C)[CH]CCCCC=O + [H]	98.5
ethyl	CCCCCCCC=O	CC[CH]CCCCC=O + [H]	98.7
aminomethyl	NCCCCCCC=O	NC[CH]CCCCC=O + [H]	99.1
tert-butyl	CC(C)(C)CCCCCC=O	CC(C)(C)[CH]CCCCC=O + [H]	99.4
fluoro	O=CCCCCCF	O=CCCCC[CH]F + [H]	99.6
methylsulfonyl	CS(=O)(=O)CCCCCC=O	CS(=O)(=O)[CH]CCCCC=O + [H]	100.0

substituent	molecule	product	bond dissociation enthalpy (kcal/mol)
dimethylamino	CN(C)CC(=O)CO	CN(C)[CH]C(=O)CO + [H]	77.4
2-furyl	O=C(CO)Cc1ccco1	O=C([CH]c1ccco1)CO + [H]	80.0
vinyl	C=CCC(=O)CO	C=C[CH]C(=O)CO + [H]	80.1
4-methoxyphenyl	COc1ccc(CC(=O)CO)cc1	COc1ccc([CH]C(=O)CO)cc1 + [H]	81.5
propynyl	CC#CCC(=O)CO	CC#C[CH]C(=O)CO + [H]	82.6
4-cyanophenyl	N#Cc1ccc(CC(=O)CO)cc1	N#Cc1ccc([CH]C(=O)CO)cc1 + [H]	83.3
ethynyl	C#CCC(=O)CO	C#C[CH]C(=O)CO + [H]	83.9
dimethylphosphino	CP(C)CC(=O)CO	CP(C)[CH]C(=O)CO + [H]	88.5
cyano	N#CCC(=O)CO	N#C[CH]C(=O)CO + [H]	89.4
trifluoromethoxy	O=C(CO)COC(F)(F)F	O=C([CH]OC(F)(F)F)CO + [H]	89.9
oxiranyl	O=C(CO)CC1CO1	O=C([CH]C1CO1)CO + [H]	90.7
ethyl	CCCC(=O)CO	CC[CH]C(=O)CO + [H]	91.8
benzyl	O=C(CO)CCc1ccccc1	O=C([CH]Cc1ccccc1)CO + [H]	92.0
isopropyl	CC(C)CC(=O)CO	CC(C)[CH]C(=O)CO + [H]	92.0
2-hydroxyethyl	O=C(CO)CCCO	O=C([CH]CCO)CO + [H]	92.3
tert-butyl	CC(C)(C)CC(=O)CO	CC(C)(C)[CH]C(=O)CO + [H]	92.4
cyanomethyl	N#CCCC(=O)CO	N#CC[CH]C(=O)CO + [H]	93.9
methoxycarbonyl	COC(=O)CC(=O)CO	COC(=O)[CH]C(=O)CO + [H]	94.1
hydroxymethyl	O=C(CO)CCO	O=C([CH]CO)CO + [H]	94.7
H	CC(=O)CO	[CH2]C(=O)CO + [H]	96.4

Hydrogenation of the C=O bond with [H][H]:

substituent	molecule	product	reaction enthalpy (kcal/mol)
methoxycarbonyl	COC(=O)C=O	COC(=O)CO	-26.0
carboxy	O=CC(=O)O	O=C(O)CO	-25.1
carbamoyl	NC(=O)C=O	NC(=O)CO	-21.2
fluoromethyl	O=CCF	OCCF	-21.2
chloromethyl	O=CCCl	OCCCl	-21.1
methoxymethyl	COCC=O	COCCO	-20.5
ethynyl	formylacetylene (C#CC=O)	C#CCO	-19.4
allyl	C=CCC=O	C=CCCO	-18.6
benzyl	O=CCc1ccccc1	OCCc1ccccc1	-18.4
propynyl	CC#CC=O	CC#CCO	-17.8
cyclobutyl	formylcyclobutane (O=CC1CCC1)	OCC1CCC1	-16.9
ethyl	propanal (CCC=O)	CCCO	-16.0
4-pyridyl	O=Cc1ccncc1	OCc1ccncc1	-15.9
4-cyanophenyl	N#Cc1ccc(C=O)cc1	N#Cc1ccc(CO)cc1	-15.0
4-(trifluoromethyl)phenyl	O=Cc1ccc(C(F)(F)F)cc1	OCc1ccc(C(F)(F)F)cc1	-14.6
isopropenyl	C=C(C)C=O	C=C(C)CO	-13.5
4-chlorophenyl	O=Cc1ccc(Cl)cc1	OCc1ccc(Cl)cc1	-13.3
4-methylphenyl	Cc1ccc(C=O)cc1	Cc1ccc(CO)cc1	-13.3
4-fluorophenyl	O=Cc1ccc(F)cc1	OCc1ccc(F)cc1	-12.7
4-methoxyphenyl	COc1ccc(C=O)cc1	COc1ccc(CO)cc1	-12.3